**Geometry, computed (isolated molecules, Å, at the energy minimum)**

CC(=O)N[C@@H](/C=C/c1nnns1)N(C)C, C8H13N5OS:

Rotational constants (GHz): 0.976, 0.248, 0.215

28
CC(=O)N[C@@H](/C=C/c1nnns1)N(C)C
C 0.305 -0.299 2.384
N -0.079 0.060 1.121
O 1.422 -0.710 2.635
N -2.827 -3.273 -3.535
N -2.531 -2.725 -2.334
C -1.383 -2.083 -2.363
C 0.248 -0.658 -1.194
H -1.529 0.551 3.184
C 0.840 0.034 -0.001
N 1.359 1.329 -0.403
H 1.632 2.181 1.533
H 2.664 2.816 0.239
C 2.199 1.914 0.631
H 2.976 1.208 0.915
C -0.858 -1.406 -1.188
C -0.772 -0.189 3.434
H -0.323 2.570 0.034
H -0.309 0.065 4.382
S -0.670 -2.175 -3.907
C 0.318 2.260 -0.804
H -0.309 1.816 -1.577
H -1.436 -1.558 -0.286
N -1.972 -3.085 -4.464
H 0.817 -0.523 -2.108
H 1.693 -0.551 0.351
H 0.781 3.155 -1.214
H -1.256 -1.159 3.540
H -1.001 0.438 0.991

CC(=O)N[C@@H](/C=C\c1nnns1)N(C)C, C8H13N5OS:

Rotational constants (GHz): 0.920, 0.410, 0.348

28
CC(=O)N[C@@H](/C=C\c1nnns1)N(C)C
H 2.372 0.810 -1.508
H 0.044 3.086 1.035
C 1.433 -2.208 -0.109
N 0.648 -3.797 1.503
N 0.525 -3.026 -0.591
C 0.704 0.827 -0.098
O -0.430 0.387 2.418
S 1.770 -2.550 1.518
H -0.486 2.779 -2.540
H -2.090 -1.891 0.747
H 1.108 1.110 0.876
H 2.915 -1.497 -1.522
C 1.780 0.140 -0.897
C -0.484 2.904 0.102
H -1.352 1.378 -1.894
N 0.324 2.060 -0.765
C 2.096 -1.157 -0.902
H -2.924 -0.703 1.765
C -0.875 -0.236 1.470
H 0.236 1.174 -2.663
N 0.103 -3.904 0.352
C -1.989 -1.241 1.614
H -1.457 2.452 0.340
H -0.751 -0.670 -0.525
H -0.661 3.854 -0.398
H -1.800 -1.842 2.499
N -0.401 -0.068 0.201
C -0.359 1.828 -2.027

C=C(C)N[C@@H](C(=O)O)c1ccc(Cl)cc1, C11H12ClNO2:

Rotational constants (GHz): 0.820, 0.303, 0.250

27
C=C(C)N[C@@H](C(=O)O)c1ccc(Cl)cc1
H 0.261 -0.902 3.633
O 1.674 -2.032 -1.806
C 0.014 -0.921 0.245
C -0.372 2.124 -0.745
H -2.431 2.494 -0.684
C -1.206 -2.770 1.212
C -0.024 -1.219 2.641
C -0.786 -2.051 0.101
H -1.958 0.708 -0.643
H 0.992 0.381 1.630
C -1.657 1.743 -0.700
O 2.812 -0.111 -1.639
H -1.084 -2.376 -0.887
Cl -1.339 -3.232 3.869
C 0.389 -0.509 1.519
H 2.539 -2.320 -2.124
C -0.817 -2.345 2.476
H 0.681 3.791 0.083
C 0.047 3.562 -0.774
N 0.700 1.242 -0.728
H 1.570 1.587 -1.101
C 0.487 -0.154 -0.980
H -0.821 4.214 -0.751
H -0.254 -0.306 -1.777
H -1.830 -3.645 1.105
H 0.620 3.779 -1.678
C 1.793 -0.734 -1.498